# Computed tautomers (gas phase, 298.15 K, ±2 kJ/mol)

| tautomer A | tautomer B | ΔH (A to B) (kJ/mol) | ΔG (A to B) (kJ/mol) |
| --- | --- | --- | --- |
| S=C1C=CCC(NCc2ccccc2)=C1 | Sc1cccc(NCc2ccccc2)c1 | -67 | -66 |
| S=C1C=CCC(=NCc2ccccc2)C1 | Sc1cccc(NCc2ccccc2)c1 | -109 | -111 |
| SC1=CC(=NCc2ccccc2)C=CC1 | Sc1cccc(NCc2ccccc2)c1 | -94 | -94 |
| S=C1CC=CC(=NCc2ccccc2)C1 | Sc1cccc(NCc2ccccc2)c1 | -114 | -115 |
| C#CCOc1cccc(C(=N)O)c1 | C#CCOc1cccc(C(N)=O)c1 | -49 | -51 |
| C#CCOc1cccc(OC(=C)O)c1 | C#CCOc1cccc(OC(C)=O)c1 | -102 | -104 |
| C#Cc1cccc(OC=C(O)O)c1 | C#Cc1cccc(OCC(=O)O)c1 | -95 | -93 |
| C#Cc1cccc(OC=C(O)OC)c1 | C#Cc1cccc(OCC(=O)OC)c1 | -104 | -102 |
| C#Cc1cccc(OC=C(C)O)c1 | C#Cc1cccc(OCC(C)=O)c1 | -30 | -31 |
| C#Cc1cccc(OCC(=C)O)c1 | C#Cc1cccc(OCC(C)=O)c1 | -47 | -50 |
| C#Cc1cccc(OCC(=N)O)c1 | C#Cc1cccc(OCC(N)=O)c1 | -51 | -52 |
| C#Cc1cccc(OC=C(N)O)c1 | C#Cc1cccc(OCC(N)=O)c1 | -99 | -100 |
| C#Cc1cccc(OC=CO)c1 | C#Cc1cccc(OCC=O)c1 | -20 | -23 |